Binding of pairs of molecules (computed, gas phase, best geometry found, against the relaxed molecules far apart, machine-learned potential, ±0.1 kcal/mol):

pair: binding energy (kcal/mol) | closest contact
- C#C[C@@H]1C=N1 with N (ammonia): 4.5 | C···H 2.65 Å
- O=NCCCF with CC(N)=O (acetamide): 6.1 | O···H 2.56 Å
- CC#CCOC with CCl (chloromethane): 4.5 | O···H 2.45 Å